Isomers of C13H15ClOS, calculated (isolated molecules, 298.15 K, from a machine-learned potential, ±0.3 kcal/mol)

isomer                            relative enthalpy (kcal/mol)
C=C[C@@H](OC/C=C\SC)c1ccc(Cl)cc1  0.0
C=C[C@@H](OC/C=C/SC)c1ccc(Cl)cc1  0.4